Bond dissociation enthalpies (calculated, gas phase, 298.15 K, from a machine-learned potential, ±0.6 kcal/mol)

C=Cc1cc(N)oc1NC(C)=O

bond: radicals formed, bond dissociation enthalpy (kcal/mol)
C-N: C=Cc1cc(N)oc1[NH] + C[C]=O (acetyl radical), 63.9
N-H: C=Cc1cc(N)oc1[N]C(C)=O + [H] (hydrogen atom), 78.2
N-H: C=Cc1cc([NH])oc1NC(C)=O + [H] (hydrogen atom), 79.7
C-C: C=Cc1cc(N)oc1N[C]=O + [CH3] (methyl radical), 90.7
C-H: [CH2]C(=O)Nc1oc(N)cc1C=C + [H] (hydrogen atom), 98.6
C-H: C=[C]c1cc(N)oc1NC(C)=O + [H] (hydrogen atom), 105.2
C-N: C=Cc1c[c]oc1NC(C)=O + [NH2] (amino radical), 111.5
C-H: [CH]=Cc1cc(N)oc1NC(C)=O + [H] (hydrogen atom), 111.6
C-N: C=Cc1[c]oc(N)c1 + CC([NH])=O, 118.5
C-H: C=Cc1[c]c(N)oc1NC(C)=O + [H] (hydrogen atom), 120.6
C-C: [CH]=C (vinyl radical) + CC(=O)Nc1[c]cc(N)o1, 125.2

OC(Cc1ccco1)C(O)C(F)(F)F

C-C: O[CH]C(O)C(F)(F)F + [CH2]c1ccco1, 73.1
C-C: O[CH]Cc1ccco1 + O[CH]C(F)(F)F, 85.7
C-H: OC([CH]c1ccco1)C(O)C(F)(F)F + [H] (hydrogen atom), 88.9
C-C: O[CH]C(O)Cc1ccco1 + F[C](F)F, 94.7
C-H: O[C](C(O)Cc1ccco1)C(F)(F)F + [H] (hydrogen atom), 95.1
C-H: O[C](Cc1ccco1)C(O)C(F)(F)F + [H] (hydrogen atom), 96.6
C-O: OC([CH]C(F)(F)F)Cc1ccco1 + [OH] (hydroxyl radical), 97.7
C-O: [OH] (hydroxyl radical) + OC([CH]Cc1ccco1)C(F)(F)F, 98.1
O-H: [O]C(C(O)Cc1ccco1)C(F)(F)F + [H] (hydrogen atom), 107.1
O-H: [O]C(Cc1ccco1)C(O)C(F)(F)F + [H] (hydrogen atom), 107.3
C-C: [CH2]C(O)C(O)C(F)(F)F + [c]1ccco1, 114.4
C-H: OC(Cc1cc[c]o1)C(O)C(F)(F)F + [H] (hydrogen atom), 120.0
C-H: OC(Cc1c[c]co1)C(O)C(F)(F)F + [H] (hydrogen atom), 120.1
C-H: OC(Cc1[c]cco1)C(O)C(F)(F)F + [H] (hydrogen atom), 120.2
C-F: OC(Cc1ccco1)C(O)[C](F)F + [F] (fluorine atom), 127.8